# Computed bond strengths of C#Cc1ccc2nc([N+](=O)[O-])[nH]c2c1 (isolated molecules, 298.15 K, ±2 kJ/mol)

bond,radicals formed,bond dissociation enthalpy (kJ/mol)
C-N,C#Cc1ccc2n[c][nH]c2c1 + O=[N+][O-],299
N-H,C#Cc1ccc2c(c1)[N]C([N+](=O)[O-])=N2 + [H],425
C-H,C#Cc1[c]cc2nc([N+](=O)[O-])[nH]c2c1 + [H],480
C-H,C#Cc1c[c]c2nc([N+](=O)[O-])[nH]c2c1 + [H],483
C-H,C#Cc1[c]c2[nH]c([N+](=O)[O-])nc2cc1 + [H],484
C-H,[C]#Cc1ccc2nc([N+](=O)[O-])[nH]c2c1 + [H],549
C-C,[C]#C + O=[N+]([O-])c1nc2cc[c]cc2[nH]1,585